Enthalpies of isomers, calculated (isolated molecules, 298.15 K):

C7H13NO5S (±0.2 kcal/mol)

| isomer | relative enthalpy (kcal/mol) |
| --- | --- |
| CS(=O)(=O)COC(=O)[C@@H]1COC[C@H]1N | 1.7 |
| CS(=O)(=O)COC(=O)[C@@H]1COC[C@@H]1N | 0.0 |

C17H19F3N2O2 (±0.3 kcal/mol)

| isomer | relative enthalpy (kcal/mol) |
| --- | --- |
| O=C[C@@]12CNN[C@H]1CCC[C@@H]2C(=O)Cc1cccc(C(F)(F)F)c1 | 4.5 |
| O=C[C@@]12CNN[C@H]1CCC[C@H]2C(=O)Cc1cccc(C(F)(F)F)c1 | 3.3 |
| O=C[C@@]12CNN[C@@H]1CCC[C@@H]2C(=O)Cc1cccc(C(F)(F)F)c1 | 0.2 |
| O=C[C@@]12CNN[C@@H]1CCC[C@H]2C(=O)Cc1cccc(C(F)(F)F)c1 | 0.0 |

C14H11ClO3 (±0.3 kcal/mol)

| isomer | relative enthalpy (kcal/mol) |
| --- | --- |
| O=C(/C=C\c1ccco1)OCc1ccc(Cl)cc1 | 3.2 |
| O=C(/C=C/c1ccco1)OCc1ccc(Cl)cc1 | 0.0 |

C9H14FN5O3S2 (±0.3 kcal/mol)

| isomer | relative enthalpy (kcal/mol) |
| --- | --- |
| CN(C)[C@@H](C=O)S[C@@H]1N[C@@](F)(CSc2nnno2)CO1 | 4.6 |
| CN(C)[C@@H](C=O)S[C@H]1N[C@](F)(CSc2nnno2)CO1 | 1.0 |
| CN(C)[C@@H](C=O)S[C@H]1N[C@@](F)(CSc2nnno2)CO1 | 0.7 |
| CN(C)[C@@H](C=O)S[C@@H]1N[C@](F)(CSc2nnno2)CO1 | 0.0 |

C6H8FN3O (±0.5 kcal/mol)

| isomer | relative enthalpy (kcal/mol) |
| --- | --- |
| CCOCc1cnnnc1F | 67.5 |
| CO[C@@H](C)c1cnnnc1F | 67.0 |
| OC[C@@H]1Cc2nn[nH]c2[C@H]1F | 46.8 |
| Cc1nccn1[C@@H](F)C(N)=O | 1.4 |
| CN(C)c1nc(O)cc(F)n1 | 0.0 |

C17H19F3O3 (±0.3 kcal/mol)

| isomer | relative enthalpy (kcal/mol) |
| --- | --- |
| CC(C)c1c([C@@H](O)[C@H](C)O)c(OC(F)(F)F)cc2ccccc12 | 2.6 |
| CC(C)c1c([C@@H](O)[C@@H](C)O)c(OC(F)(F)F)cc2ccccc12 | 0.0 |

C12H13FO (±0.2 kcal/mol)

| isomer | relative enthalpy (kcal/mol) |
| --- | --- |
| FC/C=C\[C@@H]1C[C@@H]1Oc1ccccc1 | 2.1 |
| FC/C=C\[C@@H]1C[C@H]1Oc1ccccc1 | 1.2 |
| FC/C=C/[C@@H]1C[C@@H]1Oc1ccccc1 | 0.2 |
| FC/C=C/[C@@H]1C[C@H]1Oc1ccccc1 | 0.0 |

C17H23N3O3S (±1 kcal/mol)

| isomer | relative enthalpy (kcal/mol) |
| --- | --- |
| C[C@@H]1CC[C@@H](OCc2ccc(O)[nH]2)[C@H](O)[C@@H](Sc2cccnn2)C1 | 48.4 |
| C=C(C(=O)Oc1cnc(N(C)C)cn1)[C@@]1(CO)C[C@H]2CCC[C@H]2S1 | 31.7 |
| O=C(N[C@@H]1CCOCS1)N[C@@H]1CCOC[C@H]1/C=C\c1ccccn1 | 21.2 |
| O=C(Nc1cnccn1)[C@@H](O)C(=O)[C@@H]1CCC[C@H]2CCCC[C@@H]2S1 | 0.0 |